Tautomeric equilibria, computed (gas phase, 298.15 K, from a machine-learned potential, ±0.014 eV):

tautomer A: tautomer B; ΔH (A to B) (eV); ΔG (A to B) (eV)
CC(=O)CC(O)=NO: CC(=O)CC(=O)NO; -0.150; -0.140
C=C(O)C=C(O)NO: CC(=O)CC(=O)NO; -1.214; -1.245
CC(=O)C=C(O)NO: CC(=O)CC(=O)NO; -0.265; -0.290
CC(O)=CC(O)=NO: CC(=O)CC(=O)NO; -0.177; -0.204
COCNC(O)=C(C)N: COCNC(=O)C(C)N; -1.088; -1.064
C=C(N)C(O)NCOC: COCNC(=O)C(C)N; -1.028; -1.065
COCNC(O)C(C)=N: COCNC(=O)C(C)N; -0.860; -0.855
COCN=C(O)C(C)N: COCNC(=O)C(C)N; -0.600; -0.605
[N-]=[N+]=NCC=N: [N-]=[N+]=NC=CN; -0.162; -0.162
CC(=CO)N=O: CC(C=O)=NO; -0.777; -0.801
CC(C=O)N=O: CC(C=O)=NO; -0.937; -0.923
OCC1CNN=N1: OCC1CN=NN1; 0.020; 0.027
OC1=NCC1Cl: O=C1NCC1Cl; -0.641; -0.656
OC1=C(Cl)CN1: O=C1NCC1Cl; -1.293; -1.297
C=C(O)NCO[SiH3]: CC(=O)NCO[SiH3]; -1.019; -1.074
CC(O)=NCO[SiH3]: CC(=O)NCO[SiH3]; -0.495; -0.536
C=C(O)C(O)C=S: CC(=O)C(=O)CS; -0.903; -0.958
CC(O)=C(O)C=S: CC(=O)C(=O)CS; -0.189; -0.252
C=C(O)C(=O)CS: CC(=O)C(=O)CS; -0.241; -0.276
C=C(O)C(O)=CS: CC(=O)C(=O)CS; -0.602; -0.643
COC(O)=CCl: COC(=O)CCl; -0.976; -1.008
COC(O)=CCC(C)N: COC(=O)CCC(C)N; -0.991; -0.998
CCc1cnn[nH]1: CCc1cn[nH]n1; -0.169; -0.166
CCc1c[nH]nn1: CCc1cn[nH]n1; -0.148; -0.148
NCNC(O)=NCO: NCNC(=O)NCO; -0.661; -0.659
NCN=C(O)NCO: NCNC(=O)NCO; -0.529; -0.553